Deprotonation enthalpies (calculated, gas phase, 298.15 K, ±0.5 kcal/mol):

**NC(=O)c1ccncc1Cl**

{"ion_formed": "[NH-]C(=O)c1ccncc1Cl", "atom": "N", "deprotonation_enthalpy_kcal_per_mol": 347.8}

**NC(=O)c1ccncc1N**

{"ion_formed": "[NH-]C(=O)c1ccncc1N", "atom": "N", "deprotonation_enthalpy_kcal_per_mol": 345.2}
{"ion_formed": "[NH-]c1cnccc1C(N)=O", "atom": "N", "deprotonation_enthalpy_kcal_per_mol": 353.9}

**NC(=O)c1ccncc1S**

{"ion_formed": "NC(=O)c1ccncc1[S-]", "atom": "S", "deprotonation_enthalpy_kcal_per_mol": 320.1}

**NC(=O)c1cnccc1C=O**

{"ion_formed": "[NH-]C(=O)c1cnccc1C=O", "atom": "N", "deprotonation_enthalpy_kcal_per_mol": 342.2}